Computed geometry and vibrations (isolated molecules, Å, at the energy minimum)

**C(=C/[C@@H]1CC[C@H]2CCS[C@@H]21)/[C@H]1CCCNC1, C14H23NS**

Frequencies (harmonic, cm-1): 29, 39, 52, 79, 86, 111, 169, 189, 235, 245, 276, 318, 350, 358, 420, 422, 444, 462, 465, 519, 564, 593, 635, 678, 703, 769, 777, 789, 809, 830, 844, 870, 888, 898, 905, 934, 948, 967, 976, 979, 988, 996, 1021, 1043, 1052, 1080, 1096, 1107, 1120, 1134, 1138, 1153, 1163, 1170, 1194, 1201, 1233, 1241, 1252, 1270, 1280, 1284, 1298, 1301, 1304, 1313, 1324, 1327, 1328, 1347, 1349, 1367, 1371, 1382, 1387, 1401, 1409, 1447, 1480, 1487, 1489, 1490, 1494, 1499, 1503, 1505, 1514, 1699, 3004, 3006, 3007, 3015, 3020, 3020, 3024, 3041, 3047, 3062, 3066, 3070, 3071, 3074, 3086, 3095, 3098, 3100, 3116, 3120, 3129, 3145, 3506
Zero-point energy: 221.0 kcal/mol
Entropy at 298.15 K (vibrations below 60 cm^-1 counted as 60): 518.1 J/(mol K)
Rotational constants (GHz): 0.906, 0.275, 0.231

39
C14H23NS
H -2.1615 2.0458 -2.1739
H -3.3245 -0.0503 -3.8261
H 3.5886 -0.9787 0.5668
H -0.0581 2.9284 3.4587
C 1.4383 -0.6102 0.4176
C -2.4198 0.2339 -1.3002
C 2.6793 -1.2731 1.0884
C -0.0438 1.8660 3.2315
N -2.7481 1.2310 -2.3099
H 2.1035 1.8776 3.5583
H 0.1420 -1.3388 -3.0031
H 1.6730 -0.3063 -0.6023
H -2.7692 1.5260 -4.3670
H -1.5556 -1.7876 -2.9835
H -1.5829 -2.1843 -0.3372
H -0.2915 0.4271 -1.3201
H 0.2635 -2.3517 1.1181
C 1.2641 1.1877 3.6696
H 2.1301 1.2700 1.1402
H 2.7948 -1.6026 3.2762
C 1.2758 0.6118 1.3304
C -1.1836 0.1193 -3.9134
H 0.5950 -0.6670 2.8718
H -2.5200 0.6840 -0.3134
H -3.1612 -0.5695 -1.3730
C -1.0205 -0.3793 -1.4515
H 2.6113 -2.3581 1.0233
H 1.2041 0.8907 4.7168
H -0.4329 0.9139 -3.8631
C -0.7999 -1.4346 -0.4155
C 2.7217 -0.7790 2.5682
C 1.4332 0.0217 2.7188
C 0.2503 -1.5344 0.4042
H -1.1358 -0.3065 -4.9179
H -0.9026 1.3965 3.7072
S -0.2115 1.6353 1.4077
C -0.8665 -0.9438 -2.8675
C -2.5641 0.7194 -3.6633
H 3.5847 -0.1303 2.7282

**C#CCN(C)[C@@]1(C(C)(C)CC(=O)OC(N)=O)CCC[C@@H]1C(=O)OC, C17H26N2O5**

Frequencies (harmonic, cm-1): 23, 44, 56, 69, 73, 82, 104, 114, 121, 137, 151, 162, 177, 179, 186, 197, 206, 213, 230, 240, 249, 280, 284, 295, 319, 328, 335, 346, 353, 373, 385, 399, 415, 417, 453, 466, 480, 488, 523, 551, 575, 608, 627, 663, 664, 675, 697, 713, 760, 764, 781, 811, 846, 861, 869, 887, 915, 920, 927, 951, 955, 966, 981, 987, 998, 1019, 1034, 1047, 1060, 1088, 1100, 1115, 1120, 1134, 1151, 1186, 1190, 1195, 1199, 1210, 1221, 1230, 1235, 1247, 1253, 1278, 1286, 1315, 1332, 1343, 1347, 1361, 1366, 1367, 1390, 1399, 1408, 1428, 1460, 1469, 1476, 1478, 1492, 1496, 1496, 1504, 1508, 1509, 1516, 1521, 1527, 1529, 1544, 1622, 1784, 1795, 1862, 2158, 2987, 3036, 3044, 3051, 3060, 3063, 3075, 3080, 3088, 3094, 3100, 3114, 3117, 3122, 3133, 3137, 3140, 3146, 3163, 3168, 3169, 3177, 3182, 3459, 3632, 3771
Zero-point energy: 265.3 kcal/mol
Entropy at 298.15 K (vibrations below 60 cm^-1 counted as 60): 696.3 J/(mol K)
Rotational constants (GHz): 0.379, 0.193, 0.156

50
C17H26N2O5
N -2.4196 -2.3035 -4.2873
H -0.8134 -2.0831 0.4866
O -1.6828 1.0677 -2.8357
H 1.4825 -2.0439 -0.0199
H -4.4835 1.1113 3.0218
H -1.2323 0.5916 2.7400
H 0.2180 1.1590 3.5566
H 4.1521 -0.3040 3.5183
C -0.2410 1.0087 2.5813
O 2.6736 -0.9496 2.2125
H -1.3569 2.6769 1.7447
H -1.9117 -1.2729 1.6105
O -1.0408 -1.0930 -3.0200
C 0.5811 0.0356 1.7201
C -0.3308 2.3158 1.7697
C 1.0852 -0.0992 -0.8985
H -3.3137 -2.6815 -4.5326
C 2.5514 0.3622 -0.8159
H 0.7128 1.5529 -2.2555
H -1.6690 -2.3115 -4.9487
C 0.1928 1.9661 0.3679
H 0.1856 -2.0715 -1.2327
C 1.1385 -1.6295 -0.9682
C -0.8501 0.2304 -2.6457
C -3.1737 0.9399 1.1779
H -3.0470 0.3998 -0.8210
H 4.4226 -1.8461 2.6562
H 1.1971 0.0485 -3.0309
H -2.1050 1.7986 -0.4101
H -0.3465 2.4582 -0.4378
C 4.0536 -0.8304 2.5727
C 2.0375 0.2297 2.0558
H 0.2851 3.0947 2.2128
C 0.5748 0.4732 -2.2395
H 4.6003 -0.2835 1.8074
H -2.4633 -1.7210 -0.0080
H 2.6667 1.4315 -0.6605
O 2.5867 1.2908 2.2222
H 1.2283 2.2856 0.2996
C 0.1637 0.4316 0.2626
H 3.0404 0.1102 -1.7579
C -2.3824 0.8121 -0.0595
H 1.8585 -1.9222 -1.7350
H 3.0954 -0.1630 -0.0359
H 0.3443 -1.0027 1.9294
C -3.8748 1.0252 2.1561
N -1.2138 -0.0709 -0.0118
O -3.2255 -1.3358 -2.3947
C -2.3418 -1.5370 -3.1788
C -1.6091 -1.3519 0.5593

**CC(=O)C[C@@H]1CCCC1=O, C8H12O2**

Frequencies (harmonic, cm-1): 42, 82, 93, 113, 148, 227, 250, 303, 401, 452, 477, 531, 556, 607, 691, 722, 796, 812, 859, 914, 927, 949, 983, 1003, 1026, 1064, 1109, 1163, 1181, 1191, 1203, 1233, 1271, 1306, 1312, 1332, 1349, 1371, 1386, 1405, 1444, 1457, 1475, 1487, 1498, 1512, 1772, 1798, 3016, 3037, 3045, 3046, 3058, 3068, 3077, 3112, 3118, 3122, 3131, 3163
Zero-point energy: 117.6 kcal/mol
Entropy at 298.15 K (vibrations below 60 cm^-1 counted as 60): 416.4 J/(mol K)
Rotational constants (GHz): 2.324, 0.981, 0.885

22
C8H12O2
H 1.3859 -1.0253 -0.3423
C 1.6471 1.4998 0.8152
H -1.3250 -0.9642 -1.5425
H 1.7484 0.8467 1.6845
H 2.5397 1.6808 -1.1426
H -3.3201 -1.3316 1.0641
H -0.1339 1.2635 -1.6288
C -1.2641 -1.1412 0.5783
H 1.5666 -0.3961 -1.9832
O -0.7184 2.0638 0.9800
H -2.3200 -2.7020 1.5816
H 1.9619 2.5006 1.1003
C 2.3611 0.9027 -0.3978
H -2.7777 -2.4979 -0.1335
H 3.3212 0.4561 -0.1498
C 1.3589 -0.1221 -0.9502
C -1.2304 -0.2992 -0.6801
H -2.1293 0.3226 -0.6735
C -2.4931 -1.9859 0.7846
C 0.1802 1.4701 0.4353
C 0.0053 0.5730 -0.7893
O -0.3642 -1.1143 1.3897

**C[C@@H]1c2c(NCNN)oc(F)c2O[C@]1(CO)C(=O)O, C10H14FN3O5**

Frequencies (harmonic, cm-1): 16, 32, 47, 60, 78, 107, 129, 151, 170, 182, 205, 229, 245, 259, 276, 278, 318, 321, 338, 384, 388, 409, 435, 459, 537, 561, 579, 593, 598, 608, 634, 665, 709, 715, 726, 742, 774, 786, 797, 894, 915, 953, 981, 1008, 1033, 1049, 1067, 1094, 1111, 1132, 1139, 1161, 1178, 1184, 1206, 1227, 1267, 1291, 1311, 1316, 1329, 1348, 1363, 1389, 1408, 1411, 1416, 1442, 1456, 1479, 1490, 1505, 1511, 1514, 1516, 1672, 1722, 1789, 1803, 3032, 3040, 3044, 3092, 3115, 3117, 3138, 3150, 3463, 3493, 3578, 3581, 3758, 3784
Zero-point energy: 163.0 kcal/mol
Entropy at 298.15 K (vibrations below 60 cm^-1 counted as 60): 576.2 J/(mol K)
Rotational constants (GHz): 0.591, 0.262, 0.221

33
C10H14FN3O5
O -0.1385 -0.5992 -2.3148
O -3.4562 0.7455 -1.6118
H -2.5555 -0.1888 -3.2387
C -1.0612 0.3892 -1.8051
F 2.8037 -2.0513 -1.9850
H -1.9205 2.3686 0.0938
C -0.9450 1.9367 0.3069
H 2.3973 -0.6202 3.8759
O 0.5254 1.9544 -2.6554
H -2.5901 -1.0793 -1.7113
H -0.4575 -1.6186 2.4136
C -2.4636 -0.0934 -2.1542
H -0.3754 -2.4656 3.8102
N 0.0765 -1.7443 3.2669
N 1.4018 -2.1913 2.9739
O -1.6397 2.4828 -2.8574
C 1.5448 -0.3558 0.7053
H 3.2649 -1.4357 2.5624
C 2.0233 -1.3198 -1.2220
C -0.7786 1.7141 -2.5017
C 2.2973 -1.0616 2.8883
H 1.4246 -2.7119 2.1047
H -0.8183 1.9124 1.3888
H -3.3635 1.5937 -2.0585
H 1.1352 0.5582 2.4008
H 0.6027 2.8145 -3.0893
O 2.4933 -1.1012 0.0442
C 0.4980 -0.1283 -0.1223
C 0.8223 -0.7448 -1.3621
N 1.8874 0.0245 1.9905
H -1.6232 -0.0856 0.2173
H -0.1674 2.5795 -0.1041
C -0.8441 0.5227 -0.2497

**O=C[C@@H]1C[C@@H]([N+](=O)[O-])CCC1=O, C7H9NO4**

Frequencies (harmonic, cm-1): 24, 51, 87, 93, 172, 189, 236, 249, 308, 356, 413, 466, 510, 532, 671, 695, 725, 753, 778, 843, 876, 914, 950, 962, 992, 1028, 1064, 1115, 1157, 1157, 1202, 1253, 1273, 1286, 1322, 1331, 1348, 1366, 1391, 1394, 1411, 1418, 1470, 1491, 1513, 1613, 1759, 1789, 2959, 3022, 3058, 3063, 3070, 3108, 3118, 3128, 3138
Zero-point energy: 102.4 kcal/mol
Entropy at 298.15 K (vibrations below 60 cm^-1 counted as 60): 438.2 J/(mol K)
Rotational constants (GHz): 1.529, 0.677, 0.560

21
C7H9NO4
N -1.1841 2.2547 0.4615
C -0.0868 -0.7445 -1.6089
O 2.0118 -1.8370 -1.2599
H 0.3266 0.6560 2.0513
O -2.3288 2.4237 0.8485
C -0.7431 0.8431 0.1952
C -0.5130 0.6891 -1.2998
H 1.2687 1.3126 0.7085
H -1.5684 0.2261 0.5396
C 1.0755 -0.8291 0.6907
H -0.9054 -1.4275 -1.3567
C 0.2929 -1.9295 1.3860
C 1.1076 -1.1833 -0.7964
H 0.2621 1.3917 -1.6085
C 0.5264 0.5646 0.9840
H 0.7149 -2.9416 1.2692
H -1.4222 0.9330 -1.8482
H 2.1065 -0.9252 1.0374
O -0.7164 -1.7386 2.0159
O -0.3710 3.1430 0.2524
H 0.1463 -0.8814 -2.6620

**O=C[C@@H]1C[C@H]([N+](=O)[O-])CCC1=O, C7H9NO4**

Frequencies (harmonic, cm-1): 20, 57, 79, 103, 158, 176, 249, 285, 306, 349, 368, 442, 533, 549, 636, 688, 721, 767, 773, 833, 888, 912, 948, 957, 1011, 1048, 1079, 1109, 1142, 1157, 1182, 1245, 1270, 1282, 1316, 1332, 1341, 1374, 1388, 1392, 1414, 1419, 1477, 1498, 1515, 1616, 1774, 1782, 2990, 3000, 3033, 3062, 3072, 3100, 3117, 3128, 3131
Zero-point energy: 102.3 kcal/mol
Entropy at 298.15 K (vibrations below 60 cm^-1 counted as 60): 439.8 J/(mol K)
Rotational constants (GHz): 1.500, 0.643, 0.504

21
C7H9NO4
H 0.7828 -1.1503 1.5421
C 0.8165 -1.5776 -0.5787
C 0.8949 2.1951 -1.4641
O -2.9141 -0.5270 1.9912
O -1.0418 0.0160 2.9444
H 1.4860 2.1798 -2.3908
C 0.0862 -1.4526 0.7601
H -1.2337 1.7077 0.2318
C 1.3234 -0.2355 -1.0499
C 0.2784 0.8745 -1.0582
C -1.0076 -0.4022 0.6546
O 0.7475 3.2078 -0.8275
H -0.3395 -2.4141 1.0458
O 2.4693 -0.0444 -1.3856
H -1.7853 -0.7105 -0.0414
H 0.2545 1.2809 1.0585
H 0.1261 -1.9559 -1.3387
C -0.4440 0.9600 0.2858
H -0.4424 0.6061 -1.8429
N -1.7152 -0.2954 1.9753
H 1.6580 -2.2624 -0.5118